Conformers of CCO[C@@H]1CCN([Si](C)(C)C)[C@@H]1S(=O)(=O)c1ccnnc1P(C)C, computed (gas phase, atoms numbered as in the SMILES, hydrogens last, machine-learned potential, ±0.004 eV):

conformer: shape | ΔE (eV)
1: C1-C2-O3-C4 -177°; C2-O3-C4-C5 -73°; C6-N7-Si8-C9 -72°; N7-C12-S13-O14 -59°; C12-S13-C16-C17 118° | 0.000
2: C1-C2-O3-C4 71°; C2-O3-C4-C5 -96°; C6-N7-Si8-C9 168°; N7-C12-S13-O14 63°; C12-S13-C16-C17 -58° | 0.312